Deprotonation enthalpies of CC(C)c1nc(N)co1, calculated (gas phase, 298.15 K, ±0.5 kcal/mol)

{"ion_formed": "CC(C)c1nc([NH-])co1", "atom": "N", "deprotonation_enthalpy_kcal_per_mol": 371.5}